# Computed conformers of C[Si](C)(C)[C@H]1CC[C@H](OCCO)[C@H]2CC[C@@H]21 (gas phase, atoms numbered as in the SMILES, hydrogens last, from a machine-learned potential, ±0.004 eV)

| conformer | shape | relative energy (eV) |
| --- | --- | --- |
| 1 | C1-Si2-C5-C6 -66°; C7-C8-O9-C10 177°; C8-O9-C10-C11 -169°; O9-C10-C11-O12 61°; C10-C11-O12-H36 -50°; Si2 on C5 equatorial; O9 on C8 equatorial; C14 on C13 equatorial; C15 on C16 equatorial | 0.000 |
| 2 | C1-Si2-C5-C6 174°; C7-C8-O9-C10 173°; C8-O9-C10-C11 177°; O9-C10-C11-O12 -61°; C10-C11-O12-H36 51°; Si2 on C5 equatorial; O9 on C8 equatorial; C14 on C13 equatorial; C15 on C16 equatorial | 0.007 |
| 3 | C1-Si2-C5-C6 -66°; C7-C8-O9-C10 78°; C8-O9-C10-C11 -175°; O9-C10-C11-O12 61°; C10-C11-O12-H36 -50°; Si2 on C5 equatorial; O9 on C8 equatorial; C14 on C13 equatorial; C15 on C16 equatorial | 0.046 |
| 4 | C1-Si2-C5-C6 -65°; C7-C8-O9-C10 167°; C8-O9-C10-C11 -88°; O9-C10-C11-O12 -56°; C10-C11-O12-H36 43°; Si2 on C5 equatorial; O9 on C8 equatorial; C14 on C13 equatorial; C15 on C16 equatorial; hydrogen bond O12-H···O9 2.26 Å | 0.062 |